# Proton affinities, computed (isolated molecules, 298.15 K, ±0.02 eV)

## C#CN1CC(CC)C1

ion formed	atom	proton affinity (eV)
C#C[NH+]1CC(CC)C1	N	9.223

## NC1CCCC1C(F)(F)F

ion formed	atom	proton affinity (eV)
[NH3+]C1CCCC1C(F)(F)F	N	9.365

## COc1cc(C(=O)O)c2nnsc2c1[Si](C)(C)C

ion formed	atom	proton affinity (eV)
COc1cc(C(=O)O)c2[nH+]nsc2c1[Si](C)(C)C	N	9.656
COc1cc(C(O)=[OH+])c2nnsc2c1[Si](C)(C)C	O	9.178
COc1cc(C(=O)O)c2n[nH+]sc2c1[Si](C)(C)C	N	9.142
C[OH+]c1cc(C(=O)O)c2nnsc2c1[Si](C)(C)C	O	7.883